## Reaction energies, calculated (isolated molecules, 298.15 K, ±0.8 kcal/mol)

| reaction | heat of reaction (kcal/mol) |
| --- | --- |
| CNC(=O)c1cccc(Br)c1 + hydrogen chloride (Cl) -> CNC(=O)c1cccc(Cl)c1 + hydrogen bromide (Br) | 1.1 |
| CNC(=O)c1cccc(Br)c1 + nitric acid (O[N+](=O)[O-]) -> CNC(=O)c1cc(Br)cc([N+](=O)[O-])c1 + water (O) | -28.6 |
| CNC(=O)c1cccc(Br)c1 + nitric acid (O[N+](=O)[O-]) -> CNC(=O)c1ccc([N+](=O)[O-])c(Br)c1 + water (O) | -22.7 |
| CNC(=O)c1cccc(Br)c1 + chlorine (ClCl) -> CNC(=O)c1cccc(Br)c1Cl + hydrogen chloride (Cl) | -24.5 |
| CNC(=O)c1cccc(Br)c1 + chlorine (ClCl) -> O=C(NCCl)c1cccc(Br)c1 + hydrogen chloride (Cl) | -29.1 |
| CNC(=O)c1cccc(Br)c1 + methane (C) -> CNC=O + Cc1cccc(Br)c1 | 7.8 |
| CNC(=O)c1cccc(Br)c1 + chlorine (ClCl) -> CNC(=O)c1ccc(Cl)c(Br)c1 + hydrogen chloride (Cl) | -27.1 |
| CNC(=O)c1cccc(Br)c1 + water (O) -> methylamine (CN) + O=C(O)c1cccc(Br)c1 | 6.0 |
| CNC(=O)c1cccc(C#N)c1 + chlorine (ClCl) -> CNC(=O)c1ccc(Cl)c(C#N)c1 + hydrogen chloride (Cl) | -27.2 |
| CNC(=O)c1cccc(C#N)c1 + nitric acid (O[N+](=O)[O-]) -> CNC(=O)c1cc(C#N)ccc1[N+](=O)[O-] + water (O) | -22.8 |
| CNC(=O)c1cccc(C#N)c1 + water (O) -> CNC(=O)c1cccc(C(N)=O)c1 | -18.5 |
| CNC(=O)c1cccc(C#N)c1 + methane (C) -> CNC=O + Cc1cccc(C#N)c1 | 7.4 |
| CNC(=O)c1cccc(C#N)c1 + water (O) -> methylamine (CN) + N#Cc1cccc(C(=O)O)c1 | 6.2 |
| CNC(=O)c1cccc(C#N)c1 + chlorine (ClCl) -> N#Cc1cccc(C(=O)NCCl)c1 + hydrogen chloride (Cl) | -28.7 |
| CNC(=O)c1cccc(C#N)c1 + methane (C) -> hydrogen cyanide (C#N) + CNC(=O)c1cccc(C)c1 | 8.2 |
| CNC(=O)c1cccc(C#N)c1 + chlorine (ClCl) -> CNC(=O)c1cccc(C#N)c1Cl + hydrogen chloride (Cl) | -24.9 |
| CNC(=O)c1cccc(C(=O)OC)c1 + methane (C) -> CNC(=O)c1cccc(C)c1 + methyl formate (COC=O) | 10.0 |
| CNC(=O)c1cccc(C(=O)OC)c1 + nitric acid (O[N+](=O)[O-]) -> CNC(=O)c1cc(C(=O)OC)cc([N+](=O)[O-])c1 + water (O) | -28.5 |
| CNC(=O)c1cccc(C(=O)OC)c1 + chlorine (ClCl) -> CNC(=O)c1cc(C(=O)OC)ccc1Cl + hydrogen chloride (Cl) | -26.3 |
| CNC(=O)c1cccc(C(=O)OC)c1 + nitric acid (O[N+](=O)[O-]) -> CNC(=O)c1ccc([N+](=O)[O-])c(C(=O)OC)c1 + water (O) | -22.9 |
| CNC(=O)c1cccc(C(=O)OC)c1 + water (O) -> CNC(=O)c1cccc(C(=O)O)c1 + methanol (CO) | 5.0 |
| CNC(=O)c1cccc(C(=O)OC)c1 + water (O) -> methylamine (CN) + COC(=O)c1cccc(C(=O)O)c1 | 6.2 |
| CNC(=O)c1cccc(C(=O)OC)c1 + chlorine (ClCl) -> CNC(=O)c1cccc(C(=O)OCCl)c1 + hydrogen chloride (Cl) | -28.0 |
| CNC(=O)c1cccc(C(=O)OC)c1 + chlorine (ClCl) -> CNC(=O)c1cc(Cl)cc(C(=O)OC)c1 + hydrogen chloride (Cl) | -28.5 |
| CNC(=O)c1cccc(C(C)C)c1 + chlorine (ClCl) -> CNC(=O)c1cccc(C(C)(C)Cl)c1 + hydrogen chloride (Cl) | -31.2 |
| CNC(=O)c1cccc(C(C)C)c1 + nitric acid (O[N+](=O)[O-]) -> CNC(=O)c1cc(C(C)C)ccc1[N+](=O)[O-] + water (O) | -25.2 |
| CNC(=O)c1cccc(C(C)C)c1 + methane (C) -> propane (CCC) + CNC(=O)c1cccc(C)c1 | 4.0 |
| CNC(=O)c1cccc(C(C)C)c1 + methane (C) -> ethane (CC) + CCc1cccc(C(=O)NC)c1 | 3.9 |
| CNC(=O)c1cccc(C(C)C)c1 + nitric acid (O[N+](=O)[O-]) -> CNC(=O)c1ccc([N+](=O)[O-])c(C(C)C)c1 + water (O) | -27.0 |
| CNC(=O)c1cccc(C(C)C)c1 + water (O) -> CC(C)c1cccc(C(=O)O)c1 + methylamine (CN) | 5.6 |
| CNC(=O)c1cccc(C(C)C)c1 + chlorine (ClCl) -> CNC(=O)c1cc(Cl)cc(C(C)C)c1 + hydrogen chloride (Cl) | -29.4 |
| CNC(=O)c1cccc(C(C)C)c1 + chlorine (ClCl) -> CNC(=O)c1cc(C(C)C)ccc1Cl + hydrogen chloride (Cl) | -27.2 |